**Calculated acidities of CCC1CCCCC1C(=O)OC (gas phase, 298.15 K, ±2 kJ/mol)**

ion formed: atom, deprotonation enthalpy (kJ/mol)
CCC1CCCC[C-]1C(=O)OC: C, 1552